# Enthalpies of isomers (calculated, gas phase, 298.15 K, from a machine-learned potential, ±1 kJ/mol)

## C6H11NO2S

| isomer | relative enthalpy (kJ/mol) |
| --- | --- |
| CO[C@@]1(/C=N/O)CCSC1 | 0.0 |
| CO[C@@]1(/C=N\O)CCSC1 | 9.5 |

## C10H19NO4S

| isomer | relative enthalpy (kJ/mol) |
| --- | --- |
| COC(=O)[C@@H]1C[C@H](S(C)(=O)=O)CC[C@H]1CN | 0.0 |
| COC(=O)[C@@H]1C[C@@H](S(C)(=O)=O)CC[C@@H]1CN | 0.0 |
| COC(=O)[C@@H]1C[C@@H](S(C)(=O)=O)CC[C@H]1CN | 3.6 |
| COC(=O)[C@@H]1C[C@H](S(C)(=O)=O)CC[C@@H]1CN | 6.7 |